# Vibrations (calculated, gas phase, harmonic)

## CO[C@@H]1CCC[C@@H](S)C1, C7H14OS

Harmonic vibrations (cm^-1): 57, 111, 131, 198, 229, 236, 277, 311, 340, 366, 431, 468, 512, 656, 734, 824, 840, 863, 895, 910, 944, 968, 1030, 1050, 1073, 1109, 1130, 1158, 1169, 1185, 1210, 1242, 1257, 1289, 1295, 1331, 1354, 1366, 1380, 1389, 1393, 1402, 1475, 1480, 1485, 1494, 1502, 1508, 1520, 2690, 2982, 2998, 3013, 3028, 3037, 3046, 3054, 3058, 3088, 3092, 3096, 3099, 3136
Zero-point energy: 532 kJ/mol
Entropy at 298.15 K (vibrations below 60 cm^-1 counted as 60): 406.5 J/(mol K)
Rotational constants (GHz): 1.928, 0.992, 0.753

## CO[C@@H]1CCC[C@H](S)C1, C7H14OS

Harmonic vibrations (cm^-1): 64, 119, 136, 174, 204, 230, 278, 298, 346, 364, 428, 452, 503, 535, 736, 812, 856, 881, 916, 930, 959, 962, 1046, 1056, 1086, 1121, 1140, 1169, 1176, 1187, 1220, 1232, 1271, 1286, 1294, 1313, 1346, 1359, 1377, 1379, 1395, 1408, 1480, 1486, 1489, 1496, 1503, 1508, 1519, 2693, 2951, 2999, 3018, 3023, 3029, 3034, 3040, 3060, 3084, 3090, 3094, 3107, 3137
Zero-point energy: 532 kJ/mol
Entropy at 298.15 K (vibrations below 60 cm^-1 counted as 60): 409.0 J/(mol K)
Rotational constants (GHz): 2.519, 0.769, 0.619

## CO[C@@H]1CCC[C@H]([N+](=O)[O-])C1, C7H13NO3

Harmonic vibrations (cm^-1): 74, 107, 115, 136, 200, 227, 271, 327, 346, 405, 408, 453, 519, 570, 606, 666, 763, 809, 841, 866, 889, 917, 944, 955, 1034, 1055, 1094, 1103, 1135, 1145, 1154, 1189, 1204, 1247, 1274, 1297, 1335, 1354, 1368, 1376, 1387, 1396, 1398, 1409, 1413, 1471, 1478, 1484, 1492, 1505, 1506, 1518, 1608, 2992, 3007, 3033, 3033, 3056, 3062, 3078, 3083, 3098, 3114, 3120, 3124, 3144
Zero-point energy: 543 kJ/mol
Entropy at 298.15 K (vibrations below 60 cm^-1 counted as 60): 414.7 J/(mol K)
Rotational constants (GHz): 1.350, 1.263, 0.871

## COO[C@@H]1CCC[C@H](CN)C1, C8H17NO2

Harmonic vibrations (cm^-1): 48, 77, 85, 130, 150, 175, 218, 227, 255, 288, 337, 361, 430, 436, 468, 488, 512, 589, 795, 834, 849, 861, 885, 906, 950, 960, 988, 1014, 1061, 1066, 1078, 1087, 1096, 1127, 1154, 1181, 1184, 1200, 1227, 1244, 1282, 1290, 1299, 1325, 1335, 1345, 1376, 1381, 1395, 1402, 1408, 1429, 1454, 1476, 1490, 1495, 1497, 1511, 1517, 1522, 1659, 2976, 2981, 3008, 3012, 3020, 3025, 3026, 3036, 3054, 3082, 3086, 3096, 3103, 3103, 3134, 3502, 3589
Zero-point energy: 662 kJ/mol
Entropy at 298.15 K (vibrations below 60 cm^-1 counted as 60): 452.9 J/(mol K)
Rotational constants (GHz): 1.703, 0.615, 0.478

## COO[C@@H]1CCC[C@@H](O)C1, C7H14O3

Harmonic vibrations (cm^-1): 13, 86, 102, 158, 204, 259, 271, 284, 321, 370, 405, 424, 489, 497, 547, 696, 803, 841, 853, 878, 904, 928, 980, 1015, 1047, 1060, 1075, 1090, 1120, 1137, 1165, 1183, 1209, 1226, 1266, 1275, 1291, 1323, 1342, 1375, 1382, 1396, 1399, 1417, 1439, 1455, 1477, 1480, 1489, 1498, 1510, 1519, 3010, 3026, 3030, 3035, 3039, 3045, 3050, 3090, 3092, 3095, 3102, 3104, 3134, 3840
Zero-point energy: 554 kJ/mol
Entropy at 298.15 K (vibrations below 60 cm^-1 counted as 60): 419.5 J/(mol K)
Rotational constants (GHz): 2.459, 0.792, 0.684

## COOC1CCCCC1, C7H14O2

Harmonic vibrations (cm^-1): 55, 83, 141, 201, 228, 254, 315, 351, 419, 467, 468, 477, 568, 801, 814, 846, 868, 905, 916, 947, 988, 1046, 1066, 1071, 1092, 1103, 1130, 1181, 1185, 1211, 1232, 1281, 1288, 1292, 1336, 1344, 1372, 1386, 1386, 1399, 1407, 1455, 1476, 1490, 1492, 1496, 1501, 1514, 1522, 3010, 3020, 3023, 3025, 3027, 3030, 3036, 3079, 3081, 3085, 3095, 3099, 3102, 3134
Zero-point energy: 543 kJ/mol
Entropy at 298.15 K (vibrations below 60 cm^-1 counted as 60): 396.3 J/(mol K)
Rotational constants (GHz): 3.580, 0.933, 0.799